# Effects of one substituent, computed (isolated molecules, 298.15 K, from a machine-learned potential, ±2 kJ/mol)

## Bond dissociation enthalpy

{"substituent": "mercapto", "molecule": "NC(=O)COc1cccc(S)c1", "product": "NC(=O)[CH]Oc1cccc(S)c1 + [H]", "bond_dissociation_enthalpy_kj_per_mol": 380}
{"substituent": "amino", "molecule": "NC(=O)COc1cccc(N)c1", "product": "NC(=O)[CH]Oc1cccc(N)c1 + [H]", "bond_dissociation_enthalpy_kj_per_mol": 379}
{"substituent": "bromo", "molecule": "NC(=O)COc1cccc(Br)c1", "product": "NC(=O)[CH]Oc1cccc(Br)c1 + [H]", "bond_dissociation_enthalpy_kj_per_mol": 381}
{"substituent": "hydroxymethyl", "molecule": "NC(=O)COc1cccc(CO)c1", "product": "NC(=O)[CH]Oc1cccc(CO)c1 + [H]", "bond_dissociation_enthalpy_kj_per_mol": 379}
{"substituent": "acetyl", "molecule": "CC(=O)c1cccc(OCC(N)=O)c1", "product": "CC(=O)c1cccc(O[CH]C(N)=O)c1 + [H]", "bond_dissociation_enthalpy_kj_per_mol": 382}
{"substituent": "carbamoyl", "molecule": "NC(=O)COc1cccc(C(N)=O)c1", "product": "NC(=O)[CH]Oc1cccc(C(N)=O)c1 + [H]", "bond_dissociation_enthalpy_kj_per_mol": 383}
{"substituent": "chloro", "molecule": "NC(=O)COc1cccc(Cl)c1", "product": "NC(=O)[CH]Oc1cccc(Cl)c1 + [H]", "bond_dissociation_enthalpy_kj_per_mol": 381}
{"substituent": "aminomethyl", "molecule": "NCc1cccc(OCC(N)=O)c1", "product": "NCc1cccc(O[CH]C(N)=O)c1 + [H]", "bond_dissociation_enthalpy_kj_per_mol": 379}

{"substituent": "benzyl", "molecule": "FC(F)(F)C1CN(Cc2ccccc2)CCO1", "product": "FC(F)(F)[C]1CN(Cc2ccccc2)CCO1 + [H]", "bond_dissociation_enthalpy_kj_per_mol": 395}
{"substituent": "methyl", "molecule": "CN1CCOC(C(F)(F)F)C1", "product": "CN1CCO[C](C(F)(F)F)C1 + [H]", "bond_dissociation_enthalpy_kj_per_mol": 404}
{"substituent": "fluoro", "molecule": "FN1CCOC(C(F)(F)F)C1", "product": "FN1CCO[C](C(F)(F)F)C1 + [H]", "bond_dissociation_enthalpy_kj_per_mol": 405}
{"substituent": "mercapto", "molecule": "FC(F)(F)C1CN(S)CCO1", "product": "FC(F)(F)[C]1CN(S)CCO1 + [H]", "bond_dissociation_enthalpy_kj_per_mol": 405}
{"substituent": "acetyl", "molecule": "CC(=O)N1CCOC(C(F)(F)F)C1", "product": "CC(=O)N1CCO[C](C(F)(F)F)C1 + [H]", "bond_dissociation_enthalpy_kj_per_mol": 404}
{"substituent": "methoxy", "molecule": "CON1CCOC(C(F)(F)F)C1", "product": "CON1CCO[C](C(F)(F)F)C1 + [H]", "bond_dissociation_enthalpy_kj_per_mol": 404}
{"substituent": "phenyl", "molecule": "FC(F)(F)C1CN(c2ccccc2)CCO1", "product": "FC(F)(F)[C]1CN(c2ccccc2)CCO1 + [H]", "bond_dissociation_enthalpy_kj_per_mol": 405}
{"substituent": "acetoxy", "molecule": "CC(=O)ON1CCOC(C(F)(F)F)C1", "product": "CC(=O)ON1CCO[C](C(F)(F)F)C1 + [H]", "bond_dissociation_enthalpy_kj_per_mol": 405}

## Hydration of the carbonyl group with O

{"substituent": "methyl", "molecule": "CCC(C)=O (2-butanone)", "product": "CCC(C)(O)O", "reaction_enthalpy_kj_per_mol": -20}
{"substituent": "acetyl", "molecule": "CC(=O)CC(C)=O (acetylacetone)", "product": "CC(=O)CC(C)(O)O", "reaction_enthalpy_kj_per_mol": -35}
{"substituent": "dimethylphosphoryl", "molecule": "CC(=O)CP(C)(C)=O", "product": "CC(O)(O)CP(C)(C)=O", "reaction_enthalpy_kj_per_mol": -37}
{"substituent": "hydroxymethyl", "molecule": "CC(=O)CCO", "product": "CC(O)(O)CCO", "reaction_enthalpy_kj_per_mol": -23}
{"substituent": "propargyl", "molecule": "C#CCCC(C)=O", "product": "C#CCCC(C)(O)O", "reaction_enthalpy_kj_per_mol": -25}
{"substituent": "azidocarbonyl", "molecule": "CC(=O)CC(=O)N=[N+]=[N-]", "product": "CC(O)(O)CC(=O)N=[N+]=[N-]", "reaction_enthalpy_kj_per_mol": -39}
{"substituent": "4-fluorophenyl", "molecule": "CC(=O)Cc1ccc(F)cc1", "product": "CC(O)(O)Cc1ccc(F)cc1", "reaction_enthalpy_kj_per_mol": -30}
{"substituent": "methylsulfonyl", "molecule": "CC(=O)CS(C)(=O)=O", "product": "CC(O)(O)CS(C)(=O)=O", "reaction_enthalpy_kj_per_mol": -37}